# Electron affinities of radicals, computed (gas phase, 298.15 K, machine-learned potential, ±2 kJ/mol)

radical                   anion                      electron affinity (kJ/mol)
[NH]Cc1ncccn1             [NH-]Cc1ncccn1             98
[NH]Cc1ccnc(Cc2ccccc2)n1  [NH-]Cc1ccnc(Cc2ccccc2)n1  134
[NH]Cc1nccc(C=O)n1        [NH-]Cc1nccc(C=O)n1        135
[NH]Cc1ccnc(CCl)n1        [NH-]Cc1ccnc(CCl)n1        141
[NH]Cc1ccnc(C(F)(F)F)n1   [NH-]Cc1ccnc(C(F)(F)F)n1   157
[NH]c1nccc(N)n1           [NH-]c1nccc(N)n1           225
[NH]c1ccc(-c2ccncn2)cc1   [NH-]c1ccc(-c2ccncn2)cc1   229
[NH]c1ccnc(N)n1           [NH-]c1ccnc(N)n1           244
Nc1ccnc([S])n1            Nc1ccnc([S-])n1            254
[NH]c1nccc(B(O)O)n1       [NH-]c1nccc(B(O)O)n1       254
[NH]c1ccnc(O)n1           [NH-]c1ccnc(O)n1           270
[NH]c1ccnc(S)n1           [NH-]c1ccnc(S)n1           280
Nc1ccnc([O])n1            Nc1ccnc([O-])n1            297
NCc1nccc([S])n1           NCc1nccc([S-])n1           308
Nc1nccc(B([O])O)n1        Nc1nccc(B([O-])O)n1        324